# Acidities (calculated, gas phase, 298.15 K, ±2 kJ/mol)

## CC1CC(=O)N(C(C)C)C1

{"ion_formed": "CC1[CH-]C(=O)N(C(C)C)C1", "atom": "C", "deprotonation_enthalpy_kj_per_mol": 1567}

## NC(Cc1cccs1)c1ccc(Cl)cc1

{"ion_formed": "[NH-]C(Cc1cccs1)c1ccc(Cl)cc1", "atom": "N", "deprotonation_enthalpy_kj_per_mol": 1592}

## CC(=O)Oc1ccc(Cc2ccccc2)cn1

{"ion_formed": "[CH2-]C(=O)Oc1ccc(Cc2ccccc2)cn1", "atom": "C", "deprotonation_enthalpy_kj_per_mol": 1502}

## C#Cc1csc(Cl)n1

{"ion_formed": "[C-]#Cc1csc(Cl)n1", "atom": "C", "deprotonation_enthalpy_kj_per_mol": 1528}

## CC(=O)C=CC(O)[SiH3]

{"ion_formed": "[CH2-]C(=O)C=CC(O)[SiH3]", "atom": "C", "deprotonation_enthalpy_kj_per_mol": 1460}

## CC(=O)NCNC(=O)CON=O

{"ion_formed": "CC(=O)NC[N-]C(=O)CON=O", "atom": "N", "deprotonation_enthalpy_kj_per_mol": 1436}
{"ion_formed": "CC(=O)[N-]CNC(=O)CON=O", "atom": "N", "deprotonation_enthalpy_kj_per_mol": 1451}
{"ion_formed": "CC(=O)NCNC(=O)[CH-]ON=O", "atom": "C", "deprotonation_enthalpy_kj_per_mol": 1492}
{"ion_formed": "[CH2-]C(=O)NCNC(=O)CON=O", "atom": "C", "deprotonation_enthalpy_kj_per_mol": 1524}

## COC(=O)c1cccc(NC(=O)CO)c1

{"ion_formed": "COC(=O)c1cccc([N-]C(=O)CO)c1", "atom": "N", "deprotonation_enthalpy_kj_per_mol": 1404}
{"ion_formed": "COC(=O)c1cccc(NC(=O)[CH-]O)c1", "atom": "C", "deprotonation_enthalpy_kj_per_mol": 1520}

## CC(=O)Oc1ccc2nc(C#N)[nH]c2c1

{"ion_formed": "CC(=O)Oc1ccc2nc(C#N)[n-]c2c1", "atom": "N", "deprotonation_enthalpy_kj_per_mol": 1341}
{"ion_formed": "[CH2-]C(=O)Oc1ccc2nc(C#N)[nH]c2c1", "atom": "C", "deprotonation_enthalpy_kj_per_mol": 1475}